# Proton affinities (calculated, gas phase, 298.15 K, from a machine-learned potential, ±2 kJ/mol)

## COP(C)(=O)OCOC(C)=O

ion formed,atom,proton affinity (kJ/mol)
COP(C)(=[OH+])OCOC(C)=O,O,923

## CN=C(Br)Cc1ccc([N+](=O)[O-])cc1

ion formed,atom,proton affinity (kJ/mol)
C[NH+]=C(Br)Cc1ccc([N+](=O)[O-])cc1,N,892

## OC1CCOCC1

ion formed,atom,proton affinity (kJ/mol)
OC1CC[OH+]CC1,O,831
[OH2+]C1CCOCC1,O,789

## O=[N+]([O-])c1cc2cccc(O)c2[nH]1

ion formed,atom,proton affinity (kJ/mol)
O=[N+]([O-])c1cc2cccc([OH2+])c2[nH]1,O,709

## C=CCOCCc1ccccc1

ion formed,atom,proton affinity (kJ/mol)
C=CC[OH+]CCc1ccccc1,O,856

## CCCOC(=O)COC(C)=O

ion formed,atom,proton affinity (kJ/mol)
CCCOC(=[OH+])COC(C)=O,O,864

## O=S(=O)(Nc1ccnnn1)C1CCCC1

ion formed,atom,proton affinity (kJ/mol)
O=S(=O)(Nc1cc[nH+]nn1)C1CCCC1,N,908
O=S(=O)(Nc1ccn[nH+]n1)C1CCCC1,N,902
O=S(=O)(Nc1ccnn[nH+]1)C1CCCC1,N,900

## CC(=O)NCc1ccccc1N(C)C

ion formed,atom,proton affinity (kJ/mol)
CC(=O)NCc1ccccc1[NH+](C)C,N,1018